# Calculated electron affinities of radicals (isolated molecules, 298.15 K, machine-learned potential, ±0.02 eV)

radical: anion, electron affinity (eV)
[NH]CCNC(=O)NCO: [NH-]CCNC(=O)NCO, 1.532
[NH]CNC(=O)NCCN: [NH-]CNC(=O)NCCN, 1.958
NCNC(=O)N[CH]C=O: NCNC(=O)N[CH-]C=O, 1.988
NCCNC(=O)[N]CN: NCCNC(=O)[N-]CN, 2.640
NCNC(=O)NC[S]: NCNC(=O)NC[S-], 2.644
NCC[N]C(=O)NCN: NCC[N-]C(=O)NCN, 2.700
NCCNC(=O)NC[O]: NCCNC(=O)NC[O-], 2.792
NCCNC(=O)NC[S]: NCCNC(=O)NC[S-], 2.806
NCCNC(=O)[N]CS: NCCNC(=O)[N-]CS, 2.818
NC[N]C(=O)NCC=O: NC[N-]C(=O)NCC=O, 2.820
NC[N]C(=O)NCS: NC[N-]C(=O)NCS, 2.821
NCCNC(=O)[N]CO: NCCNC(=O)[N-]CO, 2.827
NCC[N]C(=O)NCO: NCC[N-]C(=O)NCO, 2.859
NCNC(=O)[N]CC=O: NCNC(=O)[N-]CC=O, 2.863
NCNC(=O)[N]CS: NCNC(=O)[N-]CS, 2.869
NCC[N]C(=O)NCS: NCC[N-]C(=O)NCS, 2.891
O=C(NCF)NC[S]: O=C(NCF)NC[S-], 2.892
O=C([N]CS)NCF: O=C([N-]CS)NCF, 3.100
O=C([N]CF)NCS: O=C([N-]CF)NCS, 3.127